# Calculated tautomeric equilibria (isolated molecules, 298.15 K, ±0.3 kcal/mol)

tautomer A: tautomer B, ΔH (A to B) (kcal/mol), ΔG (A to B) (kcal/mol)
N#CCCC(=O)Br: N#CCC=C(O)Br, 19.0, 18.8